## Conformers, computed (isolated molecules, atoms numbered as in the SMILES, hydrogens last, from a machine-learned potential, ±0.1 kcal/mol)

### O[C@@H](ONc1cc(Br)ccn1)c1nncc2ncnnc12

conformer,shape,relative energy (kcal/mol)
1,H22-O1-C2-O3 -105°; O1-C2-O3-N4 66°; C2-O3-N4-C5 137°; O3-N4-C5-C6 -24°; O1-C2-C12-N13 -11°; hydrogen bond O1-H···N13 2.00 Å,0.00
2,H22-O1-C2-O3 -93°; O1-C2-O3-N4 -86°; C2-O3-N4-C5 123°; O3-N4-C5-C6 -41°; O1-C2-C12-N13 -15°; hydrogen bond O1-H···N13 2.06 Å,1.47
3,H22-O1-C2-O3 -83°; O1-C2-O3-N4 71°; C2-O3-N4-C5 -118°; O3-N4-C5-C6 32°; O1-C2-C12-N13 148°; hydrogen bond O1-H···N20 1.93 Å,1.76
4,H22-O1-C2-O3 -64°; O1-C2-O3-N4 -76°; C2-O3-N4-C5 -127°; O3-N4-C5-C6 35°; O1-C2-C12-N13 138°; hydrogen bond O1-H···N20 2.07 Å,2.01
5,H22-O1-C2-O3 -63°; O1-C2-O3-N4 -67°; C2-O3-N4-C5 125°; O3-N4-C5-C6 -28°; O1-C2-C12-N13 132°; hydrogen bond O1-H···N20 2.09 Å,2.41

### C#Cc1cn[nH]c1SCB(O)O

conformer,shape,relative energy (kcal/mol)
1,N6-C7-S8-C9 79°; C7-S8-C9-B10 68°; S8-C9-B10-O11 11°; C9-B10-O11-H18 -6°; C9-B10-O12-H19 -178°,0.00
2,N6-C7-S8-C9 117°; C7-S8-C9-B10 -61°; S8-C9-B10-O11 86°; C9-B10-O11-H18 -1°; C9-B10-O12-H19 -1°,3.63
3,N6-C7-S8-C9 95°; C7-S8-C9-B10 62°; S8-C9-B10-O11 82°; C9-B10-O11-H18 -173°; C9-B10-O12-H19 172°,4.81
4,N6-C7-S8-C9 118°; C7-S8-C9-B10 -180°; S8-C9-B10-O11 -10°; C9-B10-O11-H18 -180°; C9-B10-O12-H19 178°,5.20

### CN(C)[C@@H]1CCC(=O)[C@@H](S(C)(=O)=O)C1

conformer,shape,relative energy (kcal/mol)
1,C1-N2-C4-C5 -59°; C7-C9-S10-C11 -56°,0.00
2,C1-N2-C4-C5 71°; C7-C9-S10-C11 -69°,0.07
3,C1-N2-C4-C5 178°; C7-C9-S10-C11 -66°,0.07
4,C1-N2-C4-C5 -55°; C7-C9-S10-C11 -71°,0.29
5,C1-N2-C4-C5 -74°; C7-C9-S10-C11 -70°,2.75

### CC(=O)CC/C=C/c1ccncc1

conformer,shape,relative energy (kcal/mol)
1,C1-C2-C4-C5 -170°; C2-C4-C5-C6 67°; C4-C5-C6-C7 115°; C6-C7-C8-C9 -2°,0.00
2,C1-C2-C4-C5 -169°; C2-C4-C5-C6 66°; C4-C5-C6-C7 115°; C6-C7-C8-C9 171°,0.01
3,C1-C2-C4-C5 162°; C2-C4-C5-C6 -74°; C4-C5-C6-C7 103°; C6-C7-C8-C9 161°,0.39
4,C1-C2-C4-C5 173°; C2-C4-C5-C6 177°; C4-C5-C6-C7 116°; C6-C7-C8-C9 168°,0.54
5,C1-C2-C4-C5 178°; C2-C4-C5-C6 -177°; C4-C5-C6-C7 -118°; C6-C7-C8-C9 -6°,0.56

### CC(=O)CC/C=C\c1ccncc1

conformer,shape,relative energy (kcal/mol)
1,C1-C2-C4-C5 164°; C2-C4-C5-C6 -74°; C4-C5-C6-C7 135°; C6-C7-C8-C9 -46°,0.00
2,C1-C2-C4-C5 -173°; C2-C4-C5-C6 70°; C4-C5-C6-C7 131°; C6-C7-C8-C9 41°,0.15
3,C1-C2-C4-C5 170°; C2-C4-C5-C6 174°; C4-C5-C6-C7 131°; C6-C7-C8-C9 41°,0.30
4,C1-C2-C4-C5 170°; C2-C4-C5-C6 174°; C4-C5-C6-C7 133°; C6-C7-C8-C9 -143°,0.30
5,C1-C2-C4-C5 78°; C2-C4-C5-C6 66°; C4-C5-C6-C7 -100°; C6-C7-C8-C9 120°,0.83

### C=C[C@@H](CCO)OC/C=C\c1ccncc1

conformer,shape,relative energy (kcal/mol)
1,C1-C2-C3-C4 117°; C2-C3-C4-C5 66°; C3-C4-C5-O6 73°; C4-C5-O6-H25 -44°; C2-C3-O7-C8 66°; hydrogen bond O6-H···O7 1.97 Å,0.00
2,C1-C2-C3-C4 -107°; C2-C3-C4-C5 -177°; C3-C4-C5-O6 -75°; C4-C5-O6-H25 47°; C2-C3-O7-C8 73°; hydrogen bond O6-H···O7 1.99 Å,0.16
3,C1-C2-C3-C4 -126°; C2-C3-C4-C5 64°; C3-C4-C5-O6 68°; C4-C5-O6-H25 -54°; C2-C3-O7-C8 159°; hydrogen bond O6-H···O7 2.03 Å,0.92
4,C1-C2-C3-C4 117°; C2-C3-C4-C5 65°; C3-C4-C5-O6 72°; C4-C5-O6-H25 -44°; C2-C3-O7-C8 60°; hydrogen bond O6-H···O7 1.97 Å,1.01
5,C1-C2-C3-C4 121°; C2-C3-C4-C5 -177°; C3-C4-C5-O6 175°; C4-C5-O6-H25 69°; C2-C3-O7-C8 70°,1.92